Calculated bond dissociation enthalpies (isolated molecules, 298.15 K, machine-learned potential, ±0.5 kcal/mol):

ON=Cn1ccnc1

bond: radicals formed | bond dissociation enthalpy (kcal/mol)
N-O: [OH] + [N]=Cn1ccnc1 | 63.8
C-N: [CH]=NO + C1=CN=C[N]1 | 88.9
O-H: [O]N=Cn1ccnc1 + [H] | 86.8
C-H: ON=[C]n1ccnc1 + [H] | 108.1
C-H: ON=Cn1[c]cnc1 + [H] | 120.8
C-H: ON=Cn1c[c]nc1 + [H] | 117.8
C-H: ON=Cn1[c]ncc1 + [H] | 117.2

[N-]=[N+]=NC(=O)CCC1CC1

C-N: [N]=[N+]=[N-] + O=[C]CCC1CC1 | 78.6
C-C: [N-]=[N+]=N[C]=O + [CH2]CC1CC1 | 90.7
C-C: [CH2]C(=O)N=[N+]=[N-] + [CH2]C1CC1 | 82.8
C-C: [CH2]CC(=O)N=[N+]=[N-] + [CH]1CC1 | 98.8
C-H: [N-]=[N+]=NC(=O)[CH]CC1CC1 + [H] | 92.8
C-H: [N-]=[N+]=NC(=O)C[CH]C1CC1 + [H] | 97.5
C-H: [N-]=[N+]=NC(=O)CC[C]1CC1 + [H] | 106.3
C-H: [N-]=[N+]=NC(=O)CCC1[CH]C1 + [H] | 108.9

NC(=O)c1ccc(C(O)Cc2nnon2)cc1

C-N: [NH2] + O=[C]c1ccc(C(O)Cc2nnon2)cc1 | 98.5
C-C: N[C]=O + OC(Cc1nnon1)c1cc[c]cc1 | 100.8
C-C: NC(=O)c1cc[c]cc1 + O[CH]Cc1nnon1 | 100.3
C-O: NC(=O)c1ccc([CH]Cc2nnon2)cc1 + [OH] | 84.4
C-C: NC(=O)c1ccc([CH]O)cc1 + [CH2]c1nnon1 | 65.9
C-C: [CH2]C(O)c1ccc(C(N)=O)cc1 + [c]1nnon1 | 118.4
N-H: [NH]C(=O)c1ccc(C(O)Cc2nnon2)cc1 + [H] | 110.7
C-H: NC(=O)c1[c]cc(C(O)Cc2nnon2)cc1 + [H] | 111.2
C-H: NC(=O)c1c[c]c(C(O)Cc2nnon2)cc1 + [H] | 113.3
C-H: NC(=O)c1ccc([C](O)Cc2nnon2)cc1 + [H] | 83.8
O-H: NC(=O)c1ccc(C([O])Cc2nnon2)cc1 + [H] | 108.3
C-H: NC(=O)c1ccc(C(O)[CH]c2nnon2)cc1 + [H] | 92.9

Cc1nnn(C(C)(C)C)c1C

C-C: [CH3] + Cc1[c]nnn1C(C)(C)C | 110.6
C-N: CC1=C(C)N=N[N]1 + C[C](C)C | 85.3
C-C: C[C](C)n1nnc(C)c1C + [CH3] | 83.2
C-C: Cc1[c]n(C(C)(C)C)nn1 + [CH3] | 108.8
C-H: [CH2]c1nnn(C(C)(C)C)c1C + [H] | 91.6
C-H: [CH2]C(C)(C)n1nnc(C)c1C + [H] | 101.7
C-H: [CH2]c1c(C)nnn1C(C)(C)C + [H] | 88.5

CC(=O)Oc1cccc(C(=O)OCC2CC2)c1

C-C: [CH3] + O=[C]Oc1cccc(C(=O)OCC2CC2)c1 | 93.2
C-O: C[C]=O + [O]c1cccc(C(=O)OCC2CC2)c1 | 76.8
C-O: CC([O])=O + O=C(OCC1CC1)c1c[c]ccc1 | 99.9
C-C: CC(=O)Oc1c[c]ccc1 + O=[C]OCC1CC1 | 107.3
C-O: CC(=O)Oc1cccc([C]=O)c1 + [O]CC1CC1 | 100.4
C-O: CC(=O)Oc1cccc(C([O])=O)c1 + [CH2]C1CC1 | 87.3
C-C: [CH2]OC(=O)c1cccc(OC(C)=O)c1 + [CH]1CC1 | 98.7
C-H: [CH2]C(=O)Oc1cccc(C(=O)OCC2CC2)c1 + [H] | 98.5
C-H: CC(=O)Oc1[c]ccc(C(=O)OCC2CC2)c1 + [H] | 113.7
C-H: CC(=O)Oc1c[c]cc(C(=O)OCC2CC2)c1 + [H] | 113.1
C-H: CC(=O)Oc1cc[c]c(C(=O)OCC2CC2)c1 + [H] | 114.3
C-H: CC(=O)Oc1cccc(C(=O)O[CH]C2CC2)c1 + [H] | 95.8
C-H: CC(=O)Oc1cccc(C(=O)OC[C]2CC2)c1 + [H] | 107.3
C-H: CC(=O)Oc1cccc(C(=O)OCC2[CH]C2)c1 + [H] | 108.9
C-H: CC(=O)Oc1[c]c(C(=O)OCC2CC2)ccc1 + [H] | 114.7

Clc1cscc1Br

C-Cl: [Cl] + Brc1[c]csc1 | 98.2
C-Br: Clc1[c]csc1 + [Br] | 83.9
C-H: Clc1[c]scc1Br + [H] | 119.4
C-H: Clc1cs[c]c1Br + [H] | 119.3

CN(C)CC(=O)CC(O)OC(F)(F)F

C-N: [CH3] + C[N]CC(=O)CC(O)OC(F)(F)F | 80.3
C-N: C[N]C + [CH2]C(=O)CC(O)OC(F)(F)F | 75.2
C-C: [CH2]N(C)C + O=[C]CC(O)OC(F)(F)F | 79.7
C-C: CN(C)C[C]=O + [CH2]C(O)OC(F)(F)F | 87.5
C-C: [CH2]C(=O)CN(C)C + O[CH]OC(F)(F)F | 88.6
C-O: CN(C)CC(=O)C[CH]OC(F)(F)F + [OH] | 104.5
C-O: CN(C)CC(=O)C[CH]O + [O]C(F)(F)F | 101.1
C-O: CN(C)CC(=O)CC([O])O + F[C](F)F | 104.8
C-F: CN(C)CC(=O)CC(O)O[C](F)F + [F] | 128.5
C-H: [CH2]N(C)CC(=O)CC(O)OC(F)(F)F + [H] | 95.5
C-H: CN(C)[CH]C(=O)CC(O)OC(F)(F)F + [H] | 76.9
C-H: CN(C)CC(=O)[CH]C(O)OC(F)(F)F + [H] | 94.7
C-H: CN(C)CC(=O)C[C](O)OC(F)(F)F + [H] | 97.9
O-H: CN(C)CC(=O)CC([O])OC(F)(F)F + [H] | 107.1

C=CC=CC(=O)c1ccc(N)cc1

C-C: [CH]=C + [CH]=CC(=O)c1ccc(N)cc1 | 117.3
C-C: [CH]=CC=C + Nc1ccc([C]=O)cc1 | 96.5
C-C: C=CC=C[C]=O + Nc1cc[c]cc1 | 99.5
C-N: C=CC=CC(=O)c1cc[c]cc1 + [NH2] | 105.9
C-H: [CH]=CC=CC(=O)c1ccc(N)cc1 + [H] | 112.1
C-H: C=[C]C=CC(=O)c1ccc(N)cc1 + [H] | 97.1
C-H: C=C[C]=CC(=O)c1ccc(N)cc1 + [H] | 102.6
C-H: C=CC=[C]C(=O)c1ccc(N)cc1 + [H] | 109.4
C-H: C=CC=CC(=O)c1[c]cc(N)cc1 + [H] | 110.8
C-H: C=CC=CC(=O)c1c[c]c(N)cc1 + [H] | 113.1
N-H: C=CC=CC(=O)c1ccc([NH])cc1 + [H] | 91.8